## Geometry, calculated (gas phase, Å, at the energy minimum)

### CC(C)c1cccc([C@@H](O)[C@H]2C[C@@H]([N+](=O)[O-])CCO2)n1, C14H20N2O4

40
CC(C)c1cccc([C@@H](O)[C@H]2C[C@@H]([N+](=O)[O-])CCO2)n1 C14H20N2O4
C -2.10 -2.79 -0.64
C -0.72 -3.43 -0.76
C -0.43 -3.85 -2.20
C 0.34 -2.48 -0.25
C 1.14 -2.79 0.84
C 2.09 -1.87 1.26
C 2.22 -0.66 0.59
C 1.37 -0.43 -0.49
C 1.39 0.87 -1.27
O 0.70 0.74 -2.48
C 0.77 2.02 -0.48
C -0.63 1.71 0.03
C -1.14 2.90 0.81
N -2.49 2.58 1.40
O -2.54 1.68 2.22
O -3.44 3.23 1.01
C -0.17 3.26 1.92
C 1.21 3.47 1.31
O 1.64 2.33 0.60
N 0.47 -1.32 -0.90
H -2.32 -2.50 0.38
H -2.15 -1.90 -1.27
H -2.87 -3.49 -0.98
H -0.69 -4.32 -0.12
H 0.55 -4.33 -2.29
H -1.19 -4.55 -2.55
H -0.44 -2.97 -2.85
H 1.02 -3.74 1.34
H 2.73 -2.09 2.11
H 2.93 0.09 0.89
H 2.43 1.14 -1.47
H 0.23 -0.11 -2.41
H 0.73 2.88 -1.16
H -0.60 0.84 0.69
H -1.28 1.49 -0.82
H -1.33 3.75 0.16
H -0.13 2.45 2.64
H -0.49 4.17 2.44
H 1.20 4.34 0.64
H 1.95 3.65 2.09

Rotational constants (GHz): 0.479, 0.227, 0.194

### CC(C)c1cccc([C@@H](O)c2cccc3ccccc23)c1, C20H20O

41
CC(C)c1cccc([C@@H](O)c2cccc3ccccc23)c1 C20H20O
C 3.21 1.86 -1.52
C 2.15 1.09 -2.31
C 2.37 -0.42 -2.19
C 0.76 1.47 -1.88
C -0.14 2.04 -2.78
C -1.43 2.37 -2.38
C -1.84 2.15 -1.07
C -0.96 1.58 -0.15
C -1.37 1.36 1.29
O -2.79 1.36 1.35
C -0.78 0.11 1.90
C 0.07 0.24 2.98
C 0.66 -0.88 3.60
C 0.40 -2.13 3.12
C -0.47 -2.32 2.02
C -0.75 -3.62 1.52
C -1.58 -3.80 0.45
C -2.18 -2.68 -0.17
C -1.94 -1.41 0.29
C -1.07 -1.19 1.39
C 0.33 1.25 -0.57
H 4.21 1.60 -1.88
H 3.08 2.93 -1.62
H 3.17 1.61 -0.46
H 2.25 1.36 -3.36
H 1.64 -0.97 -2.76
H 3.37 -0.69 -2.54
H 2.29 -0.74 -1.15
H 0.17 2.21 -3.80
H -2.12 2.81 -3.09
H -2.84 2.40 -0.75
H -0.99 2.21 1.87
H -3.04 1.16 2.25
H 0.29 1.24 3.36
H 1.32 -0.74 4.44
H 0.85 -3.00 3.58
H -0.28 -4.47 2.01
H -1.79 -4.79 0.08
H -2.84 -2.82 -1.01
H -2.41 -0.56 -0.19
H 1.01 0.80 0.15

Rotational constants (GHz): 0.429, 0.235, 0.218

### CC(C)c1cccc(/C=N\O)c1Cc1cccc(O)c1, C17H19NO2

39
CC(C)c1cccc(/C=N\O)c1Cc1cccc(O)c1 C17H19NO2
C 0.75 -1.28 -2.97
C 1.37 -0.67 -1.71
C 2.88 -0.49 -1.91
C 0.74 0.64 -1.30
C 0.30 1.54 -2.27
C -0.28 2.76 -1.91
C -0.42 3.09 -0.58
C 0.03 2.21 0.41
C -0.09 2.61 1.83
N -1.15 2.91 2.47
O -2.31 2.75 1.68
C 0.62 0.99 0.06
C 1.04 0.02 1.14
C 0.01 -1.06 1.40
C 0.40 -2.38 1.62
C -0.56 -3.35 1.89
C -1.90 -3.03 1.93
C -2.29 -1.71 1.71
O -3.62 -1.43 1.76
C -1.34 -0.73 1.44
H 0.97 -0.68 -3.86
H 1.16 -2.27 -3.14
H -0.33 -1.36 -2.87
H 1.22 -1.39 -0.91
H 3.07 0.21 -2.73
H 3.36 -1.44 -2.15
H 3.35 -0.08 -1.02
H 0.39 1.30 -3.31
H -0.62 3.44 -2.68
H -0.88 4.02 -0.28
H 0.80 2.70 2.43
H -3.00 3.02 2.29
H 1.22 0.56 2.07
H 1.99 -0.45 0.87
H 1.45 -2.64 1.58
H -0.25 -4.37 2.05
H -2.66 -3.78 2.13
H -3.74 -0.49 1.58
H -1.67 0.29 1.26

Rotational constants (GHz): 0.383, 0.320, 0.215